Conformers (calculated, gas phase, atoms numbered as in the SMILES, hydrogens last, machine-learned potential, ±0.1 kcal/mol)

**C[C@@H](O)Cc1ccnc(O)c1**

conformer	shape	ΔE (kcal/mol)
1	C1-C2-O3-H16 179°; C1-C2-C4-C5 179°; C2-C4-C5-C6 -82°; N8-C9-O10-H21 0°	0.00
2	C1-C2-O3-H16 -51°; C1-C2-C4-C5 67°; C2-C4-C5-C6 76°; N8-C9-O10-H21 0°	1.09
3	C1-C2-O3-H16 -53°; C1-C2-C4-C5 65°; C2-C4-C5-C6 -105°; N8-C9-O10-H21 -1°	1.18
4	C1-C2-O3-H16 -64°; C1-C2-C4-C5 170°; C2-C4-C5-C6 77°; N8-C9-O10-H21 0°	1.38
5	C1-C2-O3-H16 -49°; C1-C2-C4-C5 -53°; C2-C4-C5-C6 -73°; N8-C9-O10-H21 0°	1.41

**C[C@@H](O)Cc1nnc(N(C)C)nc1C#N**

conformer	shape	ΔE (kcal/mol)
1	C1-C2-O3-H20 -174°; C1-C2-C4-C5 176°; C2-C4-C5-N6 13°; N7-C8-N9-C10 167°; hydrogen bond O3-H···N6 2.09 Å	0.00
2	C1-C2-O3-H20 -174°; C1-C2-C4-C5 175°; C2-C4-C5-N6 16°; N7-C8-N9-C10 -169°; hydrogen bond O3-H···N6 2.09 Å	0.02
3	C1-C2-O3-H20 172°; C1-C2-C4-C5 171°; C2-C4-C5-N6 45°; N7-C8-N9-C10 -8°; hydrogen bond O3-H···N6 2.04 Å	0.11
4	C1-C2-O3-H20 81°; C1-C2-C4-C5 -56°; C2-C4-C5-N6 -55°; N7-C8-N9-C10 -169°; hydrogen bond O3-H···N6 2.08 Å	0.84
5	C1-C2-O3-H20 -173°; C1-C2-C4-C5 -63°; C2-C4-C5-N6 93°; N7-C8-N9-C10 -169°	0.86